# Electron affinities of radicals (calculated, gas phase, 298.15 K, machine-learned potential, ±2 kJ/mol)

| radical | anion | electron affinity (kJ/mol) |
| --- | --- | --- |
| COC(=O)[C](O)C1CC1 | COC(=O)[C-](O)C1CC1 | 99 |
| COC(=O)C([O])C1CC1 | COC(=O)C([O-])C1CC1 | 237 |